Reaction enthalpies from bond strengths, calculated (isolated molecules, 298.15 K, bond dissociation enthalpies in kcal/mol, ±0.6 kcal/mol):

CC(Cl)CC(=O)O + chlorine, ClCl → CC(Cl)C(Cl)C(=O)O + hydrogen chloride, Cl: ΔH -24.6 kcal/mol
  broken: C-H in CC(Cl)CC(=O)O 95.3, Cl-Cl in chlorine, ClCl 57.8
  formed: C-Cl in CC(Cl)C(Cl)C(=O)O 74.7, H-Cl in hydrogen chloride, Cl 103.0

CCc1cnc(C(=O)OC)nc1 + hydrogen fluoride, F → CCF + COC(=O)c1ncccn1: ΔH 13.6 kcal/mol
  broken: C-C in CCc1cnc(C(=O)OC)nc1 105.0, F-H in hydrogen fluoride, F 136.3
  formed: C-F in CCF 113.1, C-H in COC(=O)c1ncccn1 114.6

O=C(NCBr)c1cccc(Br)c1 + ammonia, N → Nc1cccc(Br)c1 + O=CNCBr: ΔH 10.3 kcal/mol
  broken: C-C in O=C(NCBr)c1cccc(Br)c1 101.9, N-H in ammonia, N 107.2
  formed: C-N in Nc1cccc(Br)c1 104.5, C-H in O=CNCBr 94.3

CC(=O)Nc1cccc(OC(C)=O)n1 + hydrogen peroxide, OO → CC(=O)Oc1cccc(O)n1 + CC(=O)NO: ΔH -23.7 kcal/mol
  broken: C-N in CC(=O)Nc1cccc(OC(C)=O)n1 111.8, O-O in hydrogen peroxide, OO 50.1
  formed: C-O in CC(=O)Oc1cccc(O)n1 115.3, N-O in CC(=O)NO 70.3